# Enthalpies of isomers of C11H12S (calculated, isolated molecules, 298.15 K, ±0.01 eV)

isomer: enthalpy above the lowest of these (eV)
C=CCS/C=C/c1ccccc1: 0.000
C=CCS/C=C\c1ccccc1: 0.022